Computed deprotonation enthalpies (gas phase, 298.15 K, from a machine-learned potential, ±0.4 kcal/mol)

CS(=O)(=O)OC=CN

{"ion_formed": "[CH2-]S(=O)(=O)OC=CN", "atom": "C", "deprotonation_enthalpy_kcal_per_mol": 359.3}
{"ion_formed": "CS(=O)(=O)OC=C[NH-]", "atom": "N", "deprotonation_enthalpy_kcal_per_mol": 359.7}

CS(=O)C=CC(=O)O

{"ion_formed": "CS(=O)C=CC(=O)[O-]", "atom": "O", "deprotonation_enthalpy_kcal_per_mol": 331.7}
{"ion_formed": "[CH2-]S(=O)C=CC(=O)O", "atom": "C", "deprotonation_enthalpy_kcal_per_mol": 353.0}

CS(=O)C=CC1CC1

{"ion_formed": "[CH2-]S(=O)C=CC1CC1", "atom": "C", "deprotonation_enthalpy_kcal_per_mol": 374.9}

CS(=O)C=CCN

{"ion_formed": "[CH2-]S(=O)C=CCN", "atom": "C", "deprotonation_enthalpy_kcal_per_mol": 372.4}
{"ion_formed": "CS(=O)C=CC[NH-]", "atom": "N", "deprotonation_enthalpy_kcal_per_mol": 383.4}

CS(=O)C=CN

{"ion_formed": "CS(=O)C=C[NH-]", "atom": "N", "deprotonation_enthalpy_kcal_per_mol": 356.6}
{"ion_formed": "[CH2-]S(=O)C=CN", "atom": "C", "deprotonation_enthalpy_kcal_per_mol": 379.1}

CS(=O)C=CS

{"ion_formed": "CS(=O)C=C[S-]", "atom": "S", "deprotonation_enthalpy_kcal_per_mol": 329.5}